# Bonds broken and formed, calculated (isolated molecules, 298.15 K, bond dissociation enthalpies in kcal/mol, machine-learned potential, ±0.5 kcal/mol)

N#CCC=NCC1CC1 + methane, C -> CN=CCC#N + methylcyclopropane, CC1CC1: ΔH 4.5 kcal/mol
  broken: N-C in N#CCC=NCC1CC1 75.0, C-H in methane, C 104.7
  formed: N-C in CN=CCC#N 76.7, C-H in methylcyclopropane, CC1CC1 98.5

N#CCC=NCCC#N + ammonia, N -> N#CN + CCN=CCC#N: ΔH 9.5 kcal/mol
  broken: C-C in N#CCC=NCCC#N 121.6, N-H in ammonia, N 107.2
  formed: C-N in N#CN 116.9, C-H in CCN=CCC#N 102.4

N#CCC=NCCC(=O)O + chloromethane, CCl -> CCN=CCC#N + O=C(O)CCl: ΔH 4.8 kcal/mol
  broken: C-C in N#CCC=NCCC(=O)O 76.0, C-Cl in chloromethane, CCl 83.6
  formed: C-C in CCN=CCC#N 78.9, C-Cl in O=C(O)CCl 75.9

N#CCCN=CC1CCC1 + chlorine, ClCl -> ClCN=CC1CCC1 + N#CCCl: ΔH -12.3 kcal/mol
  broken: C-C in N#CCCN=CC1CCC1 72.8, Cl-Cl in chlorine, ClCl 57.8
  formed: C-Cl in ClCN=CC1CCC1 71.8, C-Cl in N#CCCl 71.1

N#CCN=CC(=O)O + water, O -> O=C(O)O + C=NCC#N: ΔH -1.4 kcal/mol
  broken: C-C in N#CCN=CC(=O)O 89.5, O-H in water, O 118.6
  formed: C-O in O=C(O)O 111.2, C-H in C=NCC#N 98.3

N#CCN=Cc1ccc(C(F)(F)F)cc1 + chloromethane, CCl -> acetonitrile, CC#N + FC(F)(F)c1ccc(C=NCCl)cc1: ΔH -5.1 kcal/mol
  broken: C-C in N#CCN=Cc1ccc(C(F)(F)F)cc1 100.0, C-Cl in chloromethane, CCl 83.6
  formed: C-C in acetonitrile, CC#N 122.3, C-Cl in FC(F)(F)c1ccc(C=NCCl)cc1 66.4

N#Cc1ccc(C=NCC=O)cc1 + ammonia, N -> N#Cc1ccc(C=NN)cc1 + acetaldehyde, CC=O: ΔH 15.9 kcal/mol
  broken: N-C in N#Cc1ccc(C=NCC=O)cc1 69.2, N-H in ammonia, N 107.2
  formed: N-N in N#Cc1ccc(C=NN)cc1 65.2, C-H in acetaldehyde, CC=O 95.3